Computed bond lengths and angles (gas phase, atoms numbered as in the SMILES, hydrogens last)

C(/C=C/[C@@H]1CO1)=C\c1ccco1

bond: length (Å)
C1-C2: 1.445
C2=C3: 1.342
C3-C4: 1.468
C4-C5: 1.466
C5-O6: 1.425
C1=C7: 1.347
C7-C8: 1.438
C8:C9: 1.365
C9:C10: 1.428
C10:C11: 1.355
C11:O12: 1.359
O6-C4: 1.438
O12:C8: 1.364
C1-H13: 1.084
C2-H14: 1.086
C3-H15: 1.085
C4-H16: 1.084
C5-H17: 1.083
C5-H18: 1.083
C7-H19: 1.083
C9-H20: 1.076
C10-H21: 1.075
C11-H22: 1.074

angle: value (degrees)
C2-C1-C7: 123.0
C1-C2-C3: 123.7
C2-C3-C4: 123.1
C3-C4-C5: 121.2
C3-C4-O6: 116.1
C5-C4-O6: 58.8
C4-C5-O6: 59.6
C5-O6-C4: 61.6
C1-C7-C8: 124.8
C7-C8-C9: 131.8
C7-C8-O12: 118.4
C9-C8-O12: 109.8
C8-C9-C10: 106.5
C9-C10-C11: 105.9

C(/C=C\[C@@H]1CO1)=C/c1ccco1

bond: length (Å)
C1-C2: 1.449
C2=C3: 1.346
C3-C4: 1.471
C4-C5: 1.467
C5-O6: 1.424
C1=C7: 1.351
C7-C8: 1.440
C8:C9: 1.367
C9:C10: 1.426
C10:C11: 1.355
C11:O12: 1.359
O6-C4: 1.439
O12:C8: 1.366
C1-H13: 1.082
C2-H14: 1.079
C3-H15: 1.083
C4-H16: 1.082
C5-H17: 1.083
C5-H18: 1.083
C7-H19: 1.082
C9-H20: 1.076
C10-H21: 1.075
C11-H22: 1.074

angle: value (degrees)
C2-C1-C7: 127.0
C1-C2-C3: 125.1
C2-C3-C4: 126.7
C3-C4-C5: 120.1
C3-C4-O6: 115.1
C5-C4-O6: 58.7
C4-C5-O6: 59.7
C5-O6-C4: 61.6
C1-C7-C8: 130.0
C7-C8-C9: 129.6
C7-C8-O12: 121.0
C9-C8-O12: 109.5
C8-C9-C10: 106.8
C9-C10-C11: 105.9

C(=C/[C@@H]1CO1)/C=C/c1ccco1

bond: length (Å)
C1=C2: 1.345
C2-C3: 1.470
C3-C4: 1.466
C4-O5: 1.424
C1-C6: 1.447
C6=C7: 1.347
C7-C8: 1.438
C8:C9: 1.365
C9:C10: 1.428
C10:C11: 1.355
C11:O12: 1.359
O5-C3: 1.439
O12:C8: 1.365
C1-H13: 1.084
C2-H14: 1.083
C3-H15: 1.082
C4-H16: 1.083
C4-H17: 1.083
C6-H18: 1.082
C7-H19: 1.083
C9-H20: 1.076
C10-H21: 1.075
C11-H22: 1.074

angle: value (degrees)
C2-C1-C6: 126.1
C1-C2-C3: 125.7
C2-C3-C4: 120.4
C2-C3-O5: 115.2
C4-C3-O5: 58.7
C3-C4-O5: 59.7
C4-O5-C3: 61.6
C1-C6-C7: 122.5
C6-C7-C8: 124.6
C7-C8-C9: 131.9
C7-C8-O12: 118.3
C9-C8-O12: 109.8
C8-C9-C10: 106.5
C9-C10-C11: 105.9